Effects of one substituent, computed (gas phase, 298.15 K, ±0.02 eV):

**Bond dissociation enthalpy**

{"substituent": "cyano", "molecule": "CC(C)(C)CC(O)C#N", "product": "CC(C)(C)C[CH]C#N + [OH]", "bond_dissociation_enthalpy_ev": 3.577}
{"substituent": "trimethylsilyl", "molecule": "CC(C)(C)CC(O)[Si](C)(C)C", "product": "CC(C)(C)C[CH][Si](C)(C)C + [OH]", "bond_dissociation_enthalpy_ev": 3.767}
{"substituent": "H", "molecule": "CC(C)(C)CCO", "product": "[CH2]CC(C)(C)C + [OH]", "bond_dissociation_enthalpy_ev": 4.023}
{"substituent": "methyl", "molecule": "CC(O)CC(C)(C)C", "product": "C[CH]CC(C)(C)C + [OH]", "bond_dissociation_enthalpy_ev": 4.062}
{"substituent": "methylsulfonyl", "molecule": "CC(C)(C)CC(O)S(C)(=O)=O", "product": "CC(C)(C)C[CH]S(C)(=O)=O + [OH]", "bond_dissociation_enthalpy_ev": 4.115}
{"substituent": "bromo", "molecule": "CC(C)(C)CC(O)Br", "product": "CC(C)(C)C[CH]Br + [OH]", "bond_dissociation_enthalpy_ev": 4.119}
{"substituent": "fluoromethyl", "molecule": "CC(C)(C)CC(O)CF", "product": "CC(C)(C)C[CH]CF + [OH]", "bond_dissociation_enthalpy_ev": 4.129}
{"substituent": "methoxy", "molecule": "COC(O)CC(C)(C)C", "product": "CO[CH]CC(C)(C)C + [OH]", "bond_dissociation_enthalpy_ev": 4.226}

**Deprotonation enthalpy**

{"substituent": "nitro", "molecule": "CN(C[N+](=O)[O-])C(=O)CCl", "product": "CN(C[N+](=O)[O-])C(=O)[CH-]Cl", "deprotonation_enthalpy_ev": 15.298}
{"substituent": "carbamoyl", "molecule": "CN(CC(N)=O)C(=O)CCl", "product": "CN(CC(N)=O)C(=O)[CH-]Cl", "deprotonation_enthalpy_ev": 15.381}
{"substituent": "mercapto", "molecule": "CN(CS)C(=O)CCl", "product": "CN(CS)C(=O)[CH-]Cl", "deprotonation_enthalpy_ev": 15.560}
{"substituent": "fluoro", "molecule": "CN(CF)C(=O)CCl", "product": "CN(CF)C(=O)[CH-]Cl", "deprotonation_enthalpy_ev": 15.610}
{"substituent": "acetoxy", "molecule": "CC(=O)OCN(C)C(=O)CCl", "product": "CC(=O)OCN(C)C(=O)[CH-]Cl", "deprotonation_enthalpy_ev": 15.619}
{"substituent": "methoxy", "molecule": "COCN(C)C(=O)CCl", "product": "COCN(C)C(=O)[CH-]Cl", "deprotonation_enthalpy_ev": 15.655}
{"substituent": "tert-butyl", "molecule": "CN(CC(C)(C)C)C(=O)CCl", "product": "CN(CC(C)(C)C)C(=O)[CH-]Cl", "deprotonation_enthalpy_ev": 15.829}
{"substituent": "H", "molecule": "CN(C)C(=O)CCl", "product": "CN(C)C(=O)[CH-]Cl", "deprotonation_enthalpy_ev": 15.892}

{"substituent": "cyano", "molecule": "N#CCC(=O)C(=O)CCl", "product": "N#C[CH-]C(=O)C(=O)CCl", "deprotonation_enthalpy_ev": 13.865}
{"substituent": "4-pyridyl", "molecule": "O=C(CCl)C(=O)Cc1ccncc1", "product": "O=C([CH-]c1ccncc1)C(=O)CCl", "deprotonation_enthalpy_ev": 14.073}
{"substituent": "acetyl", "molecule": "CC(=O)CC(=O)C(=O)CCl", "product": "CC(=O)[CH-]C(=O)C(=O)CCl", "deprotonation_enthalpy_ev": 14.240}
{"substituent": "difluoromethyl", "molecule": "O=C(CCl)C(=O)CC(F)F", "product": "O=C([CH-]C(F)F)C(=O)CCl", "deprotonation_enthalpy_ev": 14.368}
{"substituent": "4-methylphenyl", "molecule": "Cc1ccc(CC(=O)C(=O)CCl)cc1", "product": "Cc1ccc([CH-]C(=O)C(=O)CCl)cc1", "deprotonation_enthalpy_ev": 14.424}
{"substituent": "H", "molecule": "CC(=O)C(=O)CCl", "product": "[CH2-]C(=O)C(=O)CCl", "deprotonation_enthalpy_ev": 15.060}